# Calculated effects of one substituent (gas phase, 298.15 K, ±0.5 kcal/mol)

## Bond dissociation enthalpy

substituent      molecule             product                       bond dissociation enthalpy (kcal/mol)
aminomethyl      NCCC(N)CC1CC1        [NH]C(CCN)CC1CC1 + [H]        100.0
methyl           CCC(N)CC1CC1         CCC([NH])CC1CC1 + [H]         100.2
mercapto         NC(CS)CC1CC1         [NH]C(CS)CC1CC1 + [H]         100.8
formyl           NC(CC=O)CC1CC1       [NH]C(CC=O)CC1CC1 + [H]       100.9
methoxycarbonyl  COC(=O)CC(N)CC1CC1   COC(=O)CC([NH])CC1CC1 + [H]   101.0
dimethylamino    CN(C)CC(N)CC1CC1     CN(C)CC([NH])CC1CC1 + [H]     101.1
chloro           NC(CCl)CC1CC1        [NH]C(CCl)CC1CC1 + [H]        101.6
trifluoromethyl  NC(CC1CC1)CC(F)(F)F  [NH]C(CC1CC1)CC(F)(F)F + [H]  102.1

substituent        molecule                  product                           bond dissociation enthalpy (kcal/mol)
methoxy            COC1C=CC=CC=C1            COC1C=C[C]=CC=C1 + [H]            108.1
2-hydroxyethyl     OCCC1C=CC=CC=C1           OCCC1C=C[C]=CC=C1 + [H]           108.2
dimethylphosphino  CP(C)C1C=CC=CC=C1         CP(C)C1C=C[C]=CC=C1 + [H]         108.2
4-methoxyphenyl    COc1ccc(C2C=CC=CC=C2)cc1  COc1ccc(C2C=C[C]=CC=C2)cc1 + [H]  108.2
2-furyl            C1=CC=CC(c2ccco2)C=C1     [C]1=CC=CC(c2ccco2)C=C1 + [H]     108.2
trifluoromethyl    FC(F)(F)C1C=CC=CC=C1      FC(F)(F)C1C=C[C]=CC=C1 + [H]      108.5
cyano              N#CC1C=CC=CC=C1           N#CC1C=C[C]=CC=C1 + [H]           108.5
4-fluorophenyl     Fc1ccc(C2C=CC=CC=C2)cc1   Fc1ccc(C2C=C[C]=CC=C2)cc1 + [H]   109.0

## Proton affinity

substituent      molecule                product                     proton affinity (kcal/mol)
H                O=C(O)NO                ONC(O)=[OH+]                195.6
phenoxy          O=C(O)N(O)Oc1ccccc1     OC(=[OH+])N(O)Oc1ccccc1     196.2
dihydroxyboryl   O=C(O)N(O)B(O)O         OB(O)N(O)C(O)=[OH+]         199.8
2-thienyl        O=C(O)N(O)c1cccs1       OC(=[OH+])N(O)c1cccs1       203.1
carboxymethyl    O=C(O)CN(O)C(=O)O       O=C(O)CN(O)C(O)=[OH+]       203.9
isopropyl        CC(C)N(O)C(=O)O         CC(C)N(O)C(O)=[OH+]         205.9
4-methoxyphenyl  COc1ccc(N(O)C(=O)O)cc1  COc1ccc(N(O)C(O)=[OH+])cc1  209.6
4-aminophenyl    Nc1ccc(N(O)C(=O)O)cc1   Nc1ccc(N(O)C(O)=[OH+])cc1   212.1